Calculated geometry of C[Si](C)(C)[C@]12CCCCc3cncnc3[C@@H]1CCCC2, C17H28N2Si (isolated molecules, Å, at the energy minimum):

Rotational constants (GHz): 0.452, 0.277, 0.274

48
C[Si](C)(C)[C@]12CCCCc3cncnc3[C@@H]1CCCC2
C 0.152 3.050 0.138
Si -0.901 1.635 -0.494
C -1.729 2.222 -2.074
C -2.271 1.450 0.772
C 0.019 -0.012 -0.921
C -1.025 -1.147 -1.118
C -1.824 -1.702 0.076
C -1.363 -3.066 0.581
C 0.084 -3.090 1.100
C 0.349 -1.903 1.975
C 0.084 -1.960 3.338
N 0.163 -0.907 4.154
C 0.512 0.233 3.564
N 0.821 0.410 2.282
C 0.751 -0.657 1.475
C 1.165 -0.450 0.036
C 2.387 0.478 -0.020
C 2.939 0.613 -1.432
C 1.857 1.072 -2.399
C 0.664 0.130 -2.324
H 0.969 3.333 -0.524
H 0.564 2.819 1.120
H -0.504 3.919 0.241
H -2.364 1.457 -2.525
H -1.007 2.544 -2.825
H -2.364 3.079 -1.839
H -2.693 2.444 0.936
H -1.912 1.085 1.735
H -3.080 0.802 0.435
H -0.498 -1.984 -1.594
H -1.731 -0.794 -1.875
H -1.817 -1.000 0.906
H -2.871 -1.800 -0.218
H -1.467 -3.813 -0.209
H -2.026 -3.370 1.394
H 0.247 -4.009 1.666
H 0.778 -3.110 0.262
H -0.207 -2.901 3.793
H 0.559 1.111 4.196
H 1.498 -1.421 -0.349
H 3.153 0.074 0.645
H 2.124 1.455 0.376
H 3.781 1.308 -1.435
H 3.325 -0.355 -1.768
H 1.553 2.093 -2.161
H 2.242 1.090 -3.420
H -0.099 0.414 -3.050
H 1.011 -0.869 -2.621